Bonds broken and formed (computed, isolated molecules, 298.15 K, bond dissociation enthalpies in kcal/mol, ±0.5 kcal/mol):

CONC(=O)NC(F)(F)F + chlorine, ClCl → hydrogen chloride, Cl + O=C(NOCCl)NC(F)(F)F: ΔH -29.7 kcal/mol
  broken: H-C in CONC(=O)NC(F)(F)F 99.0, Cl-Cl in chlorine, ClCl 57.8
  formed: H-Cl in hydrogen chloride, Cl 103.0, C-Cl in O=C(NOCCl)NC(F)(F)F 83.5